A relaxed molecule, computed positions (Å). Atoms in the order of the SMILES, hydrogens last

**CS[C@H]1CC[C@@H]1C(C)C**

atom x y z
C1 2.056 -2.859 0.975
S2 2.006 -1.286 0.098
C3 0.358 -0.763 0.578
C4 0.093 -0.347 2.042
C5 -0.770 0.814 1.501
C6 -0.073 0.653 0.129
C7 -0.900 0.806 -1.131
C8 -1.405 2.238 -1.259
C9 -0.108 0.393 -2.365
H10 3.030 -3.305 0.788
H11 1.937 -2.707 2.046
H12 1.281 -3.530 0.609
H13 -0.372 -1.504 0.239
H14 1.010 0.017 2.505
H15 -0.383 -1.076 2.694
H16 -1.822 0.535 1.432
H17 -0.690 1.776 2.001
H18 0.809 1.302 0.079
H19 -1.767 0.141 -1.034
H20 -2.045 2.352 -2.135
H21 -1.976 2.541 -0.382
H22 -0.564 2.926 -1.368
H23 -0.722 0.461 -3.263
H24 0.264 -0.627 -2.279
H25 0.755 1.050 -2.499

Bonds of each atom but hydrogen, with their lengths:
C1: S2 1.802, H10 1.087, H11 1.088, H12 1.088
S2: C1 1.802, C3 1.794
C3: S2 1.794, C4 1.545, C6 1.547, H13 1.094
C4: C3 1.545, C5 1.544, H14 1.090, H15 1.088
C5: C4 1.544, C6 1.547, H16 1.091, H17 1.087
C6: C3 1.547, C5 1.547, C7 1.515, H18 1.096
C7: C6 1.515, C8 1.524, C9 1.523, H19 1.097
C8: C7 1.524, H20 1.091, H21 1.089, H22 1.092
C9: C7 1.523, H23 1.090, H24 1.089, H25 1.093

Angles: C1–S2–C3 99°, S2–C3–C4 119°, S2–C3–C6 116°, C4–C3–C6 89°, C3–C4–C5 88°, C4–C5–C6 89°, C3–C6–C5 88°, C3–C6–C7 119°, C5–C6–C7 119°, C6–C7–C8 110°, C6–C7–C9 111°, C8–C7–C9 111°